## Effects of one substituent (calculated, gas phase, 298.15 K, from a machine-learned potential, ±0.02 eV)

### Bond dissociation enthalpy

substituent	molecule	product	bond dissociation enthalpy (eV)
cyclopropyl	CCCC(C)(C)C1CC1	[CH2]C(C)(CCC)C1CC1 + [H]	4.415
acetyl	CCCC(C)(C)C(C)=O	[CH2]C(C)(CCC)C(C)=O + [H]	4.421
methylsulfonyl	CCCC(C)(C)S(C)(=O)=O	[CH2]C(C)(CCC)S(C)(=O)=O + [H]	4.407
vinyl	C=CC(C)(C)CCC	[CH2]C(C)(C=C)CCC + [H]	4.439
tert-butyl	CCCC(C)(C)C(C)(C)C	[CH2]C(C)(CCC)C(C)(C)C + [H]	4.366

### Deprotonation enthalpy

substituent	molecule	product	deprotonation enthalpy (eV)
acetyl	C=Cc1cccc(CCC(C)=O)c1	C=Cc1cccc(C[CH-]C(C)=O)c1	15.586
carbamoyl	C=Cc1cccc(CCC(N)=O)c1	C=Cc1cccc(C[CH-]C(N)=O)c1	15.999
cyano	C=Cc1cccc(CCC#N)c1	C=Cc1cccc(C[CH-]C#N)c1	15.997
methylsulfonyl	C=Cc1cccc(CCS(C)(=O)=O)c1	C=Cc1cccc(C[CH-]S(C)(=O)=O)c1	15.819
formyl	C=Cc1cccc(CCC=O)c1	C=Cc1cccc(C[CH-]C=O)c1	15.467

### Proton affinity

substituent	molecule	product	proton affinity (eV)
chloro	CSc1ccc(Cl)nn1	CSc1ccc(Cl)n[nH+]1	9.454
acetoxy	CSc1ccc(OC(C)=O)nn1	CSc1ccc(OC(C)=O)n[nH+]1	9.676
ethynyl	C#Cc1ccc(SC)nn1	C#Cc1ccc(SC)[nH+]n1	9.614
cyano	CSc1ccc(C#N)nn1	CSc1ccc(C#N)n[nH+]1	9.144
methoxycarbonyl	COC(=O)c1ccc(SC)nn1	COC(=O)c1ccc(SC)[nH+]n1	9.579